Computed enthalpies of isomers (gas phase, 298.15 K)

C8H13NO3 (±0.2 kcal/mol)

isomer: ΔH relative to the lowest isomer listed (kcal/mol)
- CC(=O)C[C@H](O)[C@H](O)CCC#N: 0.0
- CC(=O)C[C@H](O)[C@@H](O)CCC#N: 1.8

C14H19NOSi (±0.3 kcal/mol)

- C=C/C=C(\C(=O)c1ccc(N)cc1)[Si](C)(C)C: 0.0
- C=C/C=C(/C(=O)c1ccc(N)cc1)[Si](C)(C)C: 1.5

C10H11NO2S (±0.2 kcal/mol)

- C=CC/C=N/OC(=O)Cc1cccs1: 0.0
- C=CC/C=N\OC(=O)Cc1cccs1: 0.4

C10H19NO2 (±0.2 kcal/mol)

- CN(C)[C@H]1C[C@H](C(C)(C)C)C(=O)O1: 0.0
- CN(C)[C@H]1C[C@@H](C(C)(C)C)C(=O)O1: 0.1

C4H6ClNO2 (±0.18 kcal/mol)

- NC(=O)[C@H](O)/C=C\Cl: 0.0
- NC(=O)[C@H](O)/C=C/Cl: 1.3

C11H15N7O2 (±0.9 kcal/mol)

- NN[C@H](Cc1cncc(CCO)c1C=O)c1nn[nH]n1: 0.0
- COc1nncnc1[C@H](CO)CN1CNc2nc[nH]c21: 0.4

C13H21N3 (±0.3 kcal/mol)

- c1c[nH]c(CC[C@H]2CCC[C@H]3NCC[C@H]23)n1: 0.0
- c1c[nH]c(CC[C@H]2CCC[C@H]3NCC[C@@H]23)n1: 0.3
- c1c[nH]c(CC[C@H]2CCC[C@@H]3NCC[C@H]23)n1: 0.8
- c1c[nH]c(CC[C@H]2CCC[C@@H]3NCC[C@@H]23)n1: 2.9

C16H23NO4 (±0.9 kcal/mol)

- CCO[C@H]1Cc2occc2CN[C@H]2CO[C@@H](C(C)=O)C[C@H]21: 0.0
- O=[N+]([O-])[C@H](O)Cc1ccc([C@@H](O)CCC2CCCC2)cc1: 22.3